**Enthalpies of homolysis (calculated, isolated molecules, 298.15 K, some bonds left out, ±2 kJ/mol)**

CN(C)CCCCC(C)(C)C

bond,radicals formed,enthalpy of homolysis (kJ/mol)
C-N,[CH3] + C[N]CCCCC(C)(C)C,325
C-N,C[N]C + [CH2]CCCC(C)(C)C,331
C-C,[CH2]N(C)C + [CH2]CCC(C)(C)C,338
C-C,[CH2]CN(C)C + [CH2]CC(C)(C)C,368
C-C,[CH2]CCN(C)C + [CH2]C(C)(C)C,371
C-C,[CH2]CCCN(C)C + C[C](C)C,359
C-C,C[C](C)CCCCN(C)C + [CH3],363
C-H,[CH2]N(C)CCCCC(C)(C)C + [H],386
C-H,CN(C)[CH]CCCC(C)(C)C + [H],385
C-H,CN(C)C[CH]CCC(C)(C)C + [H],412
C-H,CN(C)CC[CH]CC(C)(C)C + [H],411
C-H,CN(C)CCC[CH]C(C)(C)C + [H],411
C-H,[CH2]C(C)(C)CCCCN(C)C + [H],429

O=C(CCF)OP(=O)(O)O

bond,radicals formed,enthalpy of homolysis (kJ/mol)
C-C,O=[C]OP(=O)(O)O + [CH2]CF,401
C-C,[CH2]C(=O)OP(=O)(O)O + [CH2]F,365
C-F,[CH2]CC(=O)OP(=O)(O)O + [F],468
C-O,O=[C]CCF + [O]P(=O)(O)O,426
O-P,[O]C(=O)CCF + O=[P](O)O,464
O-P,O=C(CCF)O[P](=O)O + [OH],518
C-H,O=C([CH]CF)OP(=O)(O)O + [H],401
C-H,O=C(C[CH]F)OP(=O)(O)O + [H],421
O-H,[O]P(=O)(O)OC(=O)CCF + [H],488

CC(C)(C)C1CC(=O)N(CN)C1

bond,radicals formed,enthalpy of homolysis (kJ/mol)
C-C,[CH3] + C[C](C)C1CC(=O)N(CN)C1,363
C-C,C[C](C)C + NCN1C[CH]CC1=O,352
C-N,CC(C)(C)C1C[N]C(=O)C1 + [CH2]N,379
C-N,[CH2]N1CC(C(C)(C)C)CC1=O + [NH2],340
C-H,[CH2]C(C)(C)C1CC(=O)N(CN)C1 + [H],425
C-H,CC(C)(C)[C]1CC(=O)N(CN)C1 + [H],401
C-H,CC(C)(C)C1[CH]C(=O)N(CN)C1 + [H],395
C-H,CC(C)(C)C1CC(=O)N([CH]N)C1 + [H],386
N-H,CC(C)(C)C1CC(=O)N(C[NH])C1 + [H],423
C-H,CC(C)(C)C1[CH]N(CN)C(=O)C1 + [H],382

O=CC(O)C1CCCNCS1

bond,radicals formed,enthalpy of homolysis (kJ/mol)
C-C,[CH]=O + O[CH]C1CCCNCS1,332
C-O,O=C[CH]C1CCCNCS1 + [OH],370
C-C,O=C[CH]O + [CH]1CCCNCS1,261
C-H,O=C[C](O)C1CCCNCS1 + [H],326
O-H,[O]C(C=O)C1CCCNCS1 + [H],455
C-H,O=CC(O)[C]1CCCNCS1 + [H],376
C-H,O=CC(O)C1[CH]CCNCS1 + [H],399
C-H,O=CC(O)C1C[CH]CNCS1 + [H],408
C-H,O=CC(O)C1CC[CH]NCS1 + [H],382
N-H,O=CC(O)C1CCC[N]CS1 + [H],400
C-H,O=CC(O)C1CCCN[CH]S1 + [H],368

CC(=O)OC1CCCC(C#N)C1

bond,radicals formed,enthalpy of homolysis (kJ/mol)
C-C,[CH3] + N#CC1CCCC(O[C]=O)C1,394
C-O,C[C]=O + N#CC1CCCC([O])C1,422
C-O,CC([O])=O + N#CC1C[CH]CCC1,378
C-C,CC(=O)OC1C[CH]CCC1 + [C]#N,501
C-H,[CH2]C(=O)OC1CCCC(C#N)C1 + [H],412
C-H,CC(=O)O[C]1CCCC(C#N)C1 + [H],417
C-H,CC(=O)OC1[CH]CCC(C#N)C1 + [H],419
C-H,CC(=O)OC1C[CH]CC(C#N)C1 + [H],416
C-H,CC(=O)OC1CC[CH]C(C#N)C1 + [H],420
C-H,CC(=O)OC1CCC[C](C#N)C1 + [H],380
C-H,CC(=O)OC1[CH]C(C#N)CCC1 + [H],426

NCC1CCN(c2ccccc2)CC1

bond,radicals formed,enthalpy of homolysis (kJ/mol)
C-N,[NH2] + [CH2]C1CCN(c2ccccc2)CC1,339
C-C,[CH2]N + [CH]1CCN(c2ccccc2)CC1,324
C-N,NCC1CC[N]CC1 + [c]1ccccc1,381
N-H,[NH]CC1CCN(c2ccccc2)CC1 + [H],400
C-H,N[CH]C1CCN(c2ccccc2)CC1 + [H],366
C-H,NC[C]1CCN(c2ccccc2)CC1 + [H],390
C-H,NCC1[CH]CN(c2ccccc2)CC1 + [H],402
C-H,NCC1C[CH]N(c2ccccc2)CC1 + [H],364
C-H,NCC1CCN(c2[c]cccc2)CC1 + [H],446
C-H,NCC1CCN(c2c[c]ccc2)CC1 + [H],450
C-H,NCC1CCN(c2cc[c]cc2)CC1 + [H],476